Bond lengths and angles (computed, gas phase, atoms numbered as in the SMILES, hydrogens last)

C=C[C@H]1CNC[C@@H]2CC[C@H](/N=N\c3ccccc3C(C)C)C[C@H]2C1:

| bond | length (Å) |
| --- | --- |
| C1=C2 | 1.332 |
| C2-C3 | 1.499 |
| C3-C4 | 1.536 |
| C4-N5 | 1.455 |
| N5-C6 | 1.460 |
| C6-C7 | 1.525 |
| C7-C8 | 1.527 |
| C8-C9 | 1.526 |
| C9-C10 | 1.524 |
| C10-N11 | 1.490 |
| N11=N12 | 1.243 |
| N12-C13 | 1.443 |
| C13:C14 | 1.391 |
| C14:C15 | 1.389 |
| C15:C16 | 1.389 |
| C16:C17 | 1.391 |
| C17:C18 | 1.394 |
| C18-C19 | 1.515 |
| C19-C20 | 1.530 |
| C19-C21 | 1.525 |
| C10-C22 | 1.529 |
| C22-C23 | 1.527 |
| C23-C24 | 1.529 |
| C24-C3 | 1.536 |
| C23-C7 | 1.531 |
| C18:C13 | 1.400 |

| angle | value (degrees) |
| --- | --- |
| C1-C2-C3 | 124.8 |
| C2-C3-C4 | 108.8 |
| C2-C3-C24 | 111.0 |
| C4-C3-C24 | 113.6 |
| C3-C4-N5 | 113.3 |
| C4-N5-C6 | 115.9 |
| N5-C6-C7 | 111.4 |
| C6-C7-C8 | 111.1 |
| C6-C7-C23 | 113.6 |
| C8-C7-C23 | 109.7 |
| C7-C8-C9 | 112.1 |
| C8-C9-C10 | 111.9 |
| C9-C10-N11 | 106.6 |
| C9-C10-C22 | 110.4 |

C=C[C@H]1CNCC[C@H]1CO:

| bond | length (Å) |
| --- | --- |
| C1=C2 | 1.335 |
| C2-C3 | 1.501 |
| C3-C4 | 1.532 |
| C4-N5 | 1.456 |
| N5-C6 | 1.458 |
| C6-C7 | 1.520 |
| C7-C8 | 1.526 |
| C8-C9 | 1.525 |
| C9-O10 | 1.417 |
| C8-C3 | 1.543 |

| angle | value (degrees) |
| --- | --- |
| C1-C2-C3 | 124.0 |
| C2-C3-C4 | 110.2 |
| C2-C3-C8 | 114.1 |
| C4-C3-C8 | 108.5 |
| C3-C4-N5 | 109.7 |
| C4-N5-C6 | 111.2 |
| N5-C6-C7 | 109.1 |
| C6-C7-C8 | 110.7 |
| C7-C8-C9 | 112.3 |
| C7-C8-C3 | 111.5 |
| C9-C8-C3 | 113.4 |
| C8-C9-O10 | 114.4 |

C=C[C@H]1CNCO1:

| bond | length (Å) |
| --- | --- |
| C1=C2 | 1.331 |
| C2-C3 | 1.499 |
| C3-C4 | 1.543 |
| C4-N5 | 1.460 |
| N5-C6 | 1.440 |
| C6-O7 | 1.437 |
| O7-C3 | 1.423 |

| angle | value (degrees) |
| --- | --- |
| C1-C2-C3 | 124.5 |
| C2-C3-C4 | 111.5 |
| C2-C3-O7 | 111.5 |
| C4-C3-O7 | 103.8 |
| C3-C4-N5 | 103.4 |
| C4-N5-C6 | 101.8 |
| N5-C6-O7 | 108.0 |
| C6-O7-C3 | 108.1 |

C=C[C@H]1CNCO[C@H]1[C@@H](CCC1CCNCC1)NC(C)=O:

| bond | length (Å) |
| --- | --- |
| C1=C2 | 1.333 |
| C2-C3 | 1.498 |
| C3-C4 | 1.541 |
| C4-N5 | 1.458 |
| N5-C6 | 1.433 |
| C6-O7 | 1.423 |
| O7-C8 | 1.425 |
| C8-C9 | 1.524 |
| C9-C10 | 1.527 |
| C10-C11 | 1.522 |
| C11-C12 | 1.525 |
| C12-C13 | 1.528 |
| C13-C14 | 1.527 |
| C14-N15 | 1.459 |
| N15-C16 | 1.459 |
| C16-C17 | 1.526 |
| C9-N18 | 1.459 |
| N18-C19 | 1.357 |
| C19-C20 | 1.510 |
| C19=O21 | 1.221 |
| C8-C3 | 1.535 |
| C17-C12 | 1.527 |

| angle | value (degrees) |
| --- | --- |
| C1-C2-C3 | 124.2 |
| C2-C3-C4 | 111.6 |
| C2-C3-C8 | 112.0 |
| C4-C3-C8 | 107.1 |
| C3-C4-N5 | 113.3 |
| C4-N5-C6 | 110.7 |
| N5-C6-O7 | 114.0 |
| C6-O7-C8 | 110.8 |
| O7-C8-C9 | 106.6 |
| O7-C8-C3 | 109.6 |
| C9-C8-C3 | 114.5 |
| C8-C9-C10 | 112.6 |
| C8-C9-N18 | 110.1 |
| C10-C9-N18 | 112.8 |

C=C[C@H]1CNS[C@H]1C:

| bond | length (Å) |
| --- | --- |
| C1=C2 | 1.333 |
| C2-C3 | 1.495 |
| C3-C4 | 1.537 |
| C4-N5 | 1.459 |
| N5-S6 | 1.721 |
| S6-C7 | 1.843 |
| C7-C8 | 1.521 |
| C7-C3 | 1.546 |

| angle | value (degrees) |
| --- | --- |
| C1-C2-C3 | 124.1 |
| C2-C3-C4 | 113.0 |
| C2-C3-C7 | 114.1 |
| C4-C3-C7 | 106.1 |
| C3-C4-N5 | 107.6 |
| C4-N5-S6 | 105.6 |
| N5-S6-C7 | 96.5 |
| S6-C7-C8 | 109.4 |
| S6-C7-C3 | 103.9 |
| C8-C7-C3 | 115.4 |

C=C[C@H]1CNc2c1cc(C#N)c([N+](=O)[O-])c2OCCCCO:

| bond | length (Å) |
| --- | --- |
| C1=C2 | 1.331 |
| C2-C3 | 1.501 |
| C3-C4 | 1.548 |
| C4-N5 | 1.465 |
| N5-C6 | 1.370 |
| C6:C7 | 1.398 |
| C7:C8 | 1.377 |
| C8:C9 | 1.403 |
| C9-C10 | 1.429 |
| C10#N11 | 1.159 |
| C9:C12 | 1.398 |
| C12-N13 | 1.464 |
| N13=O14 | 1.222 |
| N13-O15 | 1.219 |
| C12:C16 | 1.389 |
| C16-O17 | 1.358 |
| O17-C18 | 1.440 |
| C18-C19 | 1.512 |
| C19-C20 | 1.527 |
| C20-C21 | 1.512 |
| C21-O22 | 1.432 |
| C7-C3 | 1.516 |
| C16:C6 | 1.396 |

| angle | value (degrees) |
| --- | --- |
| C1-C2-C3 | 123.8 |
| C2-C3-C4 | 112.4 |
| C2-C3-C7 | 110.6 |
| C4-C3-C7 | 101.2 |
| C3-C4-N5 | 103.6 |
| C4-N5-C6 | 107.9 |
| N5-C6-C7 | 111.3 |
| N5-C6-C16 | 127.9 |
| C7-C6-C16 | 120.8 |
| C6-C7-C8 | 121.3 |
| C6-C7-C3 | 107.9 |
| C8-C7-C3 | 130.7 |
| C7-C8-C9 | 119.1 |
| C8-C9-C10 | 119.5 |